Conformers of O=C(CB(O)O)OCc1ccc(C(F)(F)F)cc1 (calculated, isolated molecules, atoms numbered as in the SMILES, hydrogens last, ±0.1 kcal/mol):

conformer: shape, energy above the lowest (kcal/mol)
1: O1-C2-C3-B4 -40°; C2-C3-B4-O5 -159°; C3-B4-O5-H21 -178°; C3-B4-O6-H22 -2°; O1-C2-O7-C8 2°; hydrogen bond O6-H···O1 1.95 Å, 0.00
2: O1-C2-C3-B4 -38°; C2-C3-B4-O5 -159°; C3-B4-O5-H21 -178°; C3-B4-O6-H22 -2°; O1-C2-O7-C8 2°; hydrogen bond O6-H···O1 1.95 Å, 0.00
3: O1-C2-C3-B4 -33°; C2-C3-B4-O5 20°; C3-B4-O5-H21 -2°; C3-B4-O6-H22 -178°; O1-C2-O7-C8 0°; hydrogen bond O5-H···O1 1.93 Å, 0.71